# Calculated heats of reaction (gas phase, 298.15 K, from a machine-learned potential, ±0.6 kcal/mol)

| reaction | type | heat of reaction (kcal/mol) | ΔG (kcal/mol) | log10 K |
| --- | --- | --- | --- | --- |
| N#CCCC(=O)C=CO + O (water) → N#CCCC(=O)C(O)CO | addition of water to the C=C bond | 1.9 | 12.8 | -9.4 |